**Enthalpies of isomers (computed, isolated molecules, 298.15 K)**

C15H23N3O3S (±0.9 kcal/mol):

isomer: ΔH relative to the lowest isomer listed (kcal/mol)
CC[C@H]1NCS[C@@H](NC(=O)n2ccc(CCCO)c2)[C@@H]1C=O: 0.0
CS(=O)(=O)[C@]1(C(=O)N[C@H]2CC[C@@H]3CCCC[C@H]3C2)N[C@H]1C#N: 3.6
Cc1cc2c(o1)CNC[C@H](OC[C@@H]1N[C@H](C(N)=O)CS1)CC2: 6.6
C[C@](Oc1cccnc1)([C@H]1CCNC1)[C@@H]1C[C@H](S(N)(=O)=O)C1: 26.4
CN[C@H]1c2cc(C(C)C)c(NN)c(S(C)(=O)=O)c2C[C@@H]1C=O: 29.1
C[C@H](c1cnsn1)[C@H]1CCC[C@]2([N+](=O)[O-])CCOC[C@@H]2CC1: 58.3
C[C@H]1OCC[C@H]1CO[C@@H](S)C(C)(C)c1ccc(/C=N/O)nn1: 63.7
C#C[C@H]1CC[C@H](NC#C[C@H]2CCCCCO[C@H]2S(N)(=O)=O)N1: 91.8

C9H17NOS2 (±0.2 kcal/mol):

CSCC(=O)[C@H]1CNCC[C@@H]1SC: 0.0
CSCC(=O)[C@H]1CNCC[C@H]1SC: 0.7

C8H11ClS (±0.2 kcal/mol):

C=C[C@H](S/C=C\Cl)C1CC1: 0.0
C=C[C@H](S/C=C/Cl)C1CC1: 1.1

C10H10BrN (±0.5 kcal/mol):

N#Cc1ccc(CCCBr)cc1: 0.0
BrC1=CCC[C@H]1c1ccncc1: 13.3
Nc1ccc(/C=C/C=C\Br)cc1: 16.6
C=C(/C=C/Br)c1ccc(N)cc1: 20.5
Nc1ccc(C2=C[C@H](Br)C2)cc1: 23.6
Br/N=C/C=C/Cc1ccccc1: 35.1